# Calculated reaction energies (gas phase, 298.15 K, ±3 kJ/mol)

reaction: heat of reaction (kJ/mol)
C1CNC23OCCC2CSCCC3C1 + hydrogen peroxide (OO) -> O=S1CCC2CCCNC23OCCC3C1 + water (O): -222.8
C1CNC2CCC2NC1 + chlorine (ClCl) -> ClC1CCNC2CCC2N1 + hydrogen chloride (Cl): -141.0
C1CNC2CCCC23CCCC3SC1 + hydrogen peroxide (OO) -> O=S1CCCNC2CCCC23CCCC13 + water (O): -219.0
C1CNC2CCNC2C1 + chlorine (ClCl) -> ClC1CNC2CCNC2C1 + hydrogen chloride (Cl): -132.6
C1CNC2CCOC2C1 + chlorine (ClCl) -> ClC1CCNC2CCOC12 + hydrogen chloride (Cl): -131.0